Conformers, computed (gas phase, atoms numbered as in the SMILES, hydrogens last, machine-learned potential, ±0.4 kJ/mol)

NC(=O)[C@@H]1CCC[C@H]([C@@H](O)c2cnn[nH]2)C1

conformer: shape, energy above the lowest (kJ/mol)
1: H17-N1-C2-O3 -177°; N1-C2-C4-C5 -100°; C7-C8-C9-O10 -58°; C8-C9-O10-H28 -66°; C8-C9-C11-C12 52°; C2 on C4 equatorial; C9 on C8 equatorial, 0.00
2: H17-N1-C2-O3 6°; N1-C2-C4-C5 -126°; C7-C8-C9-O10 56°; C8-C9-O10-H28 -59°; C8-C9-C11-C12 80°; C2 on C4 equatorial; C9 on C8 equatorial, 3.09
3: H17-N1-C2-O3 -4°; N1-C2-C4-C5 -107°; C7-C8-C9-O10 -58°; C8-C9-O10-H28 -153°; C8-C9-C11-C12 76°; C2 on C4 equatorial; C9 on C8 equatorial, 3.79
4: H17-N1-C2-O3 177°; N1-C2-C4-C5 -2°; C7-C8-C9-O10 -59°; C8-C9-O10-H28 -73°; C8-C9-C11-C12 56°; C2 on C4 equatorial; C9 on C8 equatorial, 4.40
5: H17-N1-C2-O3 0°; N1-C2-C4-C5 -116°; C7-C8-C9-O10 47°; C8-C9-O10-H28 72°; C8-C9-C11-C12 -16°; C2 on C4 equatorial; C9 on C8 equatorial, 8.21

NC(=O)[C@@H]1CCC[C@H]([C@H](O)c2cnn[nH]2)C1

1: H17-N1-C2-O3 -169°; N1-C2-C4-C5 -18°; C7-C8-C9-O10 -60°; C8-C9-O10-H28 -170°; C8-C9-C11-C12 -102°; C2 on C4 axial; C9 on C8 axial; hydrogen bond N15-H···O3 1.81 Å, 0.00
2: H17-N1-C2-O3 -178°; N1-C2-C4-C5 -37°; C7-C8-C9-O10 -58°; C8-C9-O10-H28 -81°; C8-C9-C11-C12 -99°; C2 on C4 axial; C9 on C8 axial; hydrogen bond O10-H···O3 1.95 Å; hydrogen bond N15-H···O3 1.95 Å, 2.58
3: H17-N1-C2-O3 8°; N1-C2-C4-C5 -134°; C7-C8-C9-O10 -67°; C8-C9-O10-H28 61°; C8-C9-C11-C12 -61°; C2 on C4 equatorial; C9 on C8 equatorial, 4.48
4: H17-N1-C2-O3 4°; N1-C2-C4-C5 -107°; C7-C8-C9-O10 -66°; C8-C9-O10-H28 -50°; C8-C9-C11-C12 -34°; C2 on C4 equatorial; C9 on C8 equatorial, 5.76

NC(=O)[C@@H]1CCC[C@@H](/C=N/c2ccccc2)C1

1: H18-N1-C2-O3 -9°; N1-C2-C4-C5 168°; C7-C8-C9-N10 123°; C9-N10-C11-C12 -135°; C2 on C4 axial; C9 on C8 equatorial, 0.00
2: H18-N1-C2-O3 -9°; N1-C2-C4-C5 175°; C7-C8-C9-N10 122°; C9-N10-C11-C12 -47°; C2 on C4 axial; C9 on C8 equatorial, 0.03
3: H18-N1-C2-O3 7°; N1-C2-C4-C5 -49°; C7-C8-C9-N10 4°; C9-N10-C11-C12 48°; C2 on C4 axial; C9 on C8 equatorial, 0.31
4: H18-N1-C2-O3 169°; N1-C2-C4-C5 -50°; C7-C8-C9-N10 3°; C9-N10-C11-C12 135°; C2 on C4 axial; C9 on C8 equatorial, 0.40
5: H18-N1-C2-O3 167°; N1-C2-C4-C5 153°; C7-C8-C9-N10 -138°; C9-N10-C11-C12 135°; C2 on C4 axial; C9 on C8 equatorial, 3.12